A distorted molecule, calculated forces (eV/Å, ±0.009) and positions (Å). Atoms in the order of the SMILES, hydrogens last

# FC[C@H]1CC[C@@H](C2CC2)C1

Energy above the relaxed shape: 3.15 eV

Forces:
F1 -0.28 2.18 0.99
C2 4.40 -2.68 0.68
C3 -3.00 -0.86 0.82
C4 0.24 -0.72 -1.40
C5 5.97 -3.64 3.30
C6 3.38 5.15 -0.83
C7 -4.16 -0.47 6.02
C8 -2.83 -4.84 -3.56
C9 6.77 -0.46 -3.60
C10 -2.08 -1.67 -0.89
H11 -2.93 -0.52 -1.34
H12 -0.37 1.16 -1.42
H13 1.95 0.54 1.15
H14 -0.25 0.31 -0.35
H15 -0.45 0.14 0.77
H16 -3.02 -1.19 -2.51
H17 -2.64 0.95 -0.47
H18 -1.42 -0.96 -1.02
H19 -0.04 -0.02 -0.34
H20 -0.18 1.93 -0.98
H21 3.25 1.63 3.16
H22 -0.39 0.72 2.01
H23 -2.87 0.62 -0.48
H24 0.84 2.37 -0.12
H25 0.11 0.36 0.38

Positions:
F1 -1.70 1.39 3.15
C2 -1.74 0.14 2.73
C3 -0.49 -0.11 1.78
C4 -0.47 -1.54 1.30
C5 -0.10 -1.40 -0.24
C6 0.39 -0.07 -0.42
C7 0.47 0.52 -1.94
C8 1.30 1.75 -2.15
C9 1.51 0.20 -2.75
C10 -0.45 0.74 0.55
H11 -2.53 -0.02 2.12
H12 -1.67 -0.59 3.63
H13 0.34 0.05 2.37
H14 0.23 -2.18 1.86
H15 -1.41 -2.07 1.24
H16 -0.90 -1.58 -0.80
H17 0.85 -2.11 -0.38
H18 1.46 0.12 0.03
H19 -0.54 0.55 -2.33
H20 0.86 2.33 -2.87
H21 1.96 1.91 -1.46
H22 1.48 -0.03 -3.88
H23 2.58 -0.19 -2.36
H24 -0.18 1.69 0.84
H25 -1.46 0.75 0.09

Bond to hydrogen, length, relaxed length, force on H away from its neighbour:
C2–H11 1.01 1.10 3.18
C2–H12 1.16 1.09 -1.85
C3–H13 1.03 1.09 2.31
C4–H14 1.10 1.09 -0.52
C4–H15 1.08 1.09 0.28
C5–H16 0.99 1.10 4.06
C5–H17 1.19 1.09 -2.61
C6–H18 1.18 1.10 -1.84
C7–H19 1.08 1.08 0.16
C8–H20 1.02 1.07 1.86
C8–H21 0.97 1.08 4.74
C9–H22 1.15 1.08 -2.10
C9–H23 1.20 1.08 -2.91
C10–H24 1.03 1.08 2.37
C10–H25 1.11 1.09 -0.25